Conformers (calculated, isolated molecules, atoms numbered as in the SMILES, hydrogens last, ±0.4 kJ/mol)

N#Cc1nnc(OC(=O)[C@@H]2Cc3ccc4cccnc4c32)[nH]1

conformer: shape | relative energy (kJ/mol)
1: N5-C6-O7-C8 107°; C6-O7-C8-O9 -178°; O7-C8-C10-C11 -162°; hydrogen bond N22-H···N19 1.75 Å | 0.0
2: N5-C6-O7-C8 177°; C6-O7-C8-O9 0°; O7-C8-C10-C11 58°; hydrogen bond N22-H···O9 2.04 Å | 14.0
3: N5-C6-O7-C8 175°; C6-O7-C8-O9 -1°; O7-C8-C10-C11 53°; hydrogen bond N22-H···O9 2.05 Å | 14.0
4: N5-C6-O7-C8 -177°; C6-O7-C8-O9 4°; O7-C8-C10-C11 -146°; hydrogen bond N22-H···O9 2.04 Å | 15.1

N#Cc1nnc(OC(=O)Nc2cccnc2)o1

1: N5-C6-O7-C8 107°; C6-O7-C8-O9 1°; O7-C8-N10-C11 180°; C8-N10-C11-C12 3° | 0.0
2: N5-C6-O7-C8 -104°; C6-O7-C8-O9 -1°; O7-C8-N10-C11 -180°; C8-N10-C11-C12 4° | 0.0
3: N5-C6-O7-C8 -1°; C6-O7-C8-O9 -179°; O7-C8-N10-C11 -180°; C8-N10-C11-C12 0°; hydrogen bond N10-H···N5 1.87 Å | 1.2
4: N5-C6-O7-C8 108°; C6-O7-C8-O9 0°; O7-C8-N10-C11 179°; C8-N10-C11-C12 -175° | 5.2
5: N5-C6-O7-C8 0°; C6-O7-C8-O9 180°; O7-C8-N10-C11 -180°; C8-N10-C11-C12 180°; hydrogen bond N10-H···N5 1.86 Å | 5.5

N#Cc1nnc(OC(F)(F)F)o1

1: N5-C6-O7-C8 0°; C6-O7-C8-F9 61° | 0.0
2: N5-C6-O7-C8 180°; C6-O7-C8-F9 -61° | 8.2